Tautomeric equilibria (calculated, isolated molecules, 298.15 K, from a machine-learned potential, ±0.5 kcal/mol)

tautomer A	tautomer B	ΔH (A to B) (kcal/mol)	ΔG (A to B) (kcal/mol)
C=C(O)OCC(C)CCC	CCCC(C)COC(C)=O	-26.3	-26.2
COC(O)=CC(C)CBr	COC(=O)CC(C)CBr	-25.5	-25.1
COC(O)=CC(C)CC(C)(C)C	COC(=O)CC(C)CC(C)(C)C	-25.1	-24.9
COC(O)=CC(C)CC(F)(F)F	COC(=O)CC(C)CC(F)(F)F	-26.3	-26.1
COC(O)=CC(C)CC1CC1	COC(=O)CC(C)CC1CC1	-25.8	-25.7
COC(O)=CC(C)CCc1ccccc1	COC(=O)CC(C)CCc1ccccc1	-24.7	-24.5
COC(O)=CC(C)CF	COC(=O)CC(C)CF	-25.7	-25.6
COC(O)=CC(C)CN(C)C	COC(=O)CC(C)CN(C)C	-22.2	-22.7